Distorted molecules, computed positions (Å) and forces (eV/Å, ±0.009). Atoms in the order of the SMILES, hydrogens last

**C=C/C=C\C(=C)CC=C**

Energy above the relaxed shape: 10.058 eV

atom x y z Fx Fy Fz
C1 -2.695 1.058 -2.915 -1.349 -5.518 18.666
C2 -1.549 0.662 -1.883 -0.504 6.056 -22.902
C3 -1.630 0.370 -0.737 -17.901 4.233 2.850
C4 -0.911 -0.115 -0.031 20.785 -10.525 20.523
C5 0.695 -0.329 -0.140 -4.549 -0.416 -3.037
C6 1.050 -1.004 -1.263 3.533 -0.001 1.006
C7 1.564 0.089 0.954 5.198 1.894 -3.136
C8 1.547 -0.722 2.143 0.114 -1.646 1.001
C9 1.263 -0.101 3.282 -0.376 -2.854 3.410
H10 -2.462 1.396 -3.693 3.042 4.790 -11.676
H11 -3.719 1.279 -2.270 2.550 -0.650 -2.366
H12 -0.504 0.597 -2.357 -1.696 0.279 0.388
H13 -2.618 0.370 -0.300 -1.001 0.616 0.016
H14 -0.857 -0.352 1.342 -1.742 0.726 -3.964
H15 2.253 -1.100 -1.429 -3.041 -0.219 0.106
H16 0.338 -1.551 -1.892 0.473 0.634 0.084
H17 1.788 1.203 1.193 -1.521 -1.574 -0.336
H18 2.623 -0.081 0.369 -1.775 0.065 1.519
H19 1.788 -1.866 2.098 -0.591 2.378 0.054
H20 1.215 -0.822 4.233 0.132 2.030 -1.889
H21 0.983 0.941 3.424 0.219 -0.296 -0.316

**O=C[C@H]1CN1**

Energy above the relaxed shape: 1.565 eV

atom x y z Fx Fy Fz
O1 1.592 1.312 -0.709 -4.733 -1.856 2.653
C2 0.377 1.246 -0.204 5.239 7.714 -5.250
C3 -0.374 0.247 0.342 -3.159 -1.870 2.966
C4 -0.527 -1.012 -0.372 0.837 -1.323 2.468
N5 0.342 -0.875 0.872 -4.192 -1.276 1.278
H6 -0.137 2.310 -0.386 0.458 -2.196 0.790
H7 -1.239 0.507 0.961 0.416 0.479 -0.390
H8 0.156 -1.087 -1.126 0.737 -0.560 -2.663
H9 -1.315 -1.738 -0.168 0.017 0.717 -0.531
H10 1.221 -0.684 0.614 4.379 0.170 -1.320

**C=CC(=O)/C=C\[C@H](O)CO**

Energy above the relaxed shape: 1.615 eV

atom x y z Fx Fy Fz
C1 2.350 -3.078 0.937 -1.754 -2.640 -1.863
C2 2.190 -1.819 1.042 0.496 5.171 1.601
C3 1.203 -1.017 0.278 -2.596 -0.596 -1.716
O4 0.372 -1.562 -0.507 1.875 0.431 1.505
C5 1.119 0.444 0.486 -5.150 0.540 -1.526
C6 -0.065 1.248 0.232 4.895 -5.647 -0.166
C7 -1.273 0.681 -0.404 -1.055 0.416 1.479
O8 -1.155 0.219 -1.707 -4.197 6.546 -0.947
C9 -2.272 1.797 -0.363 -2.631 0.892 0.208
O10 -1.902 2.891 -1.166 1.266 -0.694 -2.760
H11 1.668 -3.622 0.292 0.200 -0.054 -0.161
H12 3.053 -3.621 1.441 1.653 -1.158 1.363
H13 2.778 -1.205 1.787 -0.450 -0.779 -1.004
H14 1.905 0.879 0.943 2.474 1.524 1.445
H15 0.020 2.240 0.452 -0.044 2.498 0.555
H16 -1.679 -0.128 0.210 0.176 -0.100 0.279
H17 -0.659 -0.485 -1.692 4.325 -6.057 0.225
H18 -3.251 1.446 -0.701 0.026 -0.419 -0.299
H19 -2.582 2.247 0.642 1.309 -0.862 -0.915
H20 -1.632 2.508 -2.092 -0.817 0.986 2.696

**CN(C)c1ccc(C(F)F)o1**

Energy above the relaxed shape: 0.534 eV

atom x y z Fx Fy Fz
C1 -1.028 -1.141 -2.254 2.458 -0.374 2.480
N2 -0.226 -0.082 -1.551 -1.163 -0.964 -1.137
C3 1.090 0.097 -2.112 -1.746 3.662 -0.865
C4 -0.336 -0.099 -0.200 -0.494 -0.840 1.352
C5 -1.136 -0.809 0.705 0.625 0.412 -2.548
C6 -0.816 -0.295 1.941 -0.879 -0.207 3.420
C7 0.124 0.660 1.801 0.180 -0.482 -0.091
C8 0.870 1.481 2.742 -0.037 -0.922 2.489
F9 2.233 1.262 2.695 -0.625 -0.006 -0.093
F10 0.698 2.784 2.538 -0.002 1.139 -0.401
O11 0.451 0.747 0.494 0.364 0.655 -1.183
H12 -0.577 -2.142 -2.010 -0.424 0.640 -0.365
H13 -1.000 -0.973 -3.281 0.105 0.362 -1.609
H14 -2.014 -1.131 -1.898 -1.354 0.128 0.447
H15 1.541 0.988 -1.670 -0.044 -0.150 -0.044
H16 1.718 -0.677 -1.971 2.062 -2.947 0.450
H17 0.960 0.319 -3.180 0.166 -0.225 0.258
H18 -1.829 -1.567 0.450 -0.420 -0.412 -0.048
H19 -1.276 -0.621 2.904 0.582 0.440 -0.999
H20 0.505 1.266 3.812 0.645 0.090 -1.511

**Nc1ccc([C@H]2O[C@@H]2[C@H]2CO2)cc1**

Energy above the relaxed shape: 0.416 eV

atom x y z Fx Fy Fz
N1 -0.113 4.505 -0.290 1.597 2.161 0.308
C2 0.057 3.139 -0.455 0.809 -0.343 1.897
C3 -0.657 2.454 -1.404 -0.344 -0.734 -0.338
C4 -0.603 1.062 -1.443 1.118 -0.168 0.488
C5 0.249 0.386 -0.541 -1.016 -1.573 -1.115
C6 0.308 -1.136 -0.632 -0.002 0.635 0.457
O7 1.455 -1.760 -0.044 -1.005 -0.382 0.390
C8 0.130 -2.021 0.554 0.740 2.143 -0.798
C9 -0.391 -3.377 0.387 0.885 -0.288 0.150
C10 -0.498 -4.176 1.601 -0.571 -1.632 -0.742
O11 -1.651 -3.622 0.942 -0.538 0.179 0.401
C12 0.977 1.070 0.418 -1.369 0.869 -1.017
C13 0.839 2.432 0.515 -0.611 0.578 -1.777
H14 0.716 5.030 0.121 -1.489 -1.320 -0.571
H15 -0.333 4.997 -1.148 -0.203 -0.227 0.064
H16 -1.279 3.000 -2.090 -0.161 0.103 -0.228
H17 -1.120 0.500 -2.214 -0.055 0.102 0.171
H18 0.001 -1.567 -1.590 0.153 0.191 0.151
H19 -0.045 -1.497 1.511 0.150 -0.529 -0.468
H20 -0.186 -3.850 -0.574 0.010 0.043 0.208
H21 -0.285 -3.808 2.581 0.176 0.479 0.275
H22 -0.459 -5.264 1.494 0.110 0.352 0.138
H23 1.579 0.549 1.070 1.269 -1.054 1.270
H24 1.401 2.996 1.213 0.350 0.413 0.686

**O[C@H](/C=C/S)c1cccs1**

Energy above the relaxed shape: 0.534 eV

atom x y z Fx Fy Fz
O1 -0.611 -0.235 -2.058 -8.963 0.943 5.210
C2 -0.546 -0.681 -0.669 0.835 0.089 -0.970
C3 -1.722 -0.224 0.143 -0.055 0.178 -0.496
C4 -2.682 0.562 -0.342 0.002 -0.010 0.031
S5 -4.076 1.172 0.522 -0.015 0.018 -0.018
C6 0.753 -0.211 -0.080 0.023 -0.079 0.174
C7 1.882 -0.954 0.140 -0.042 0.048 -0.007
C8 2.957 -0.184 0.662 0.003 0.002 -0.004
C9 2.616 1.128 0.826 0.016 -0.014 0.002
S10 0.999 1.435 0.359 -0.018 -0.008 -0.007
H11 0.129 -0.329 -2.450 8.139 -1.162 -3.801
H12 -0.516 -1.777 -0.656 -0.034 0.042 -0.028
H13 -1.740 -0.564 1.172 0.069 -0.029 -0.048
H14 -2.647 0.889 -1.372 0.018 0.005 -0.044
H15 -3.786 0.626 1.708 0.013 -0.011 -0.001
H16 1.931 -2.013 -0.064 0.007 -0.022 0.000
H17 3.930 -0.583 0.904 -0.002 0.003 0.000
H18 3.230 1.930 1.199 0.002 0.006 0.004